Calculated positions (Å), relaxed positions (Å), forces (kJ/mol/Å, ±0.9) and work on the way back, half of force times distance (kJ/mol), distorted molecules. Atoms in the order of the SMILES, hydrogens last

C=C[C@H](CC(=O)O)C[C@@H](C=C)c1cccs1:

atom x y z x0 y0 z0 Fx Fy Fz work
C1 -0.030 -2.424 -0.964 -0.031 -2.477 -0.954 135.1 -436.0 197.7 12.5
C2 -0.338 -1.289 -1.442 -0.349 -1.305 -1.501 46.2 58.3 -487.3 13.7
C3 -0.958 -0.245 -0.790 -1.000 -0.176 -0.759 -273.5 412.6 294.9 24.5
C4 -2.462 0.100 -1.420 -2.382 0.128 -1.356 378.3 314.2 258.3 27.8
C5 -3.254 -1.047 -1.382 -3.286 -1.071 -1.350 -300.6 -254.1 -42.2 7.2
O6 -3.828 -1.593 -2.293 -3.782 -1.583 -2.318 30.6 13.5 -99.2 2.0
O7 -3.448 -1.511 -0.164 -3.494 -1.535 -0.099 -87.0 -156.4 186.2 9.9
C8 -0.114 1.054 -0.821 -0.142 1.089 -0.810 -77.3 11.0 73.9 1.7
C9 1.238 0.975 -0.113 1.227 0.932 -0.132 -17.2 -269.9 -37.4 6.3
C10 2.049 2.167 -0.313 2.025 2.198 -0.272 -336.6 157.5 271.7 12.1
C11 3.157 2.317 -0.909 3.160 2.293 -0.960 369.3 -249.5 -337.0 12.1
C12 1.044 0.512 1.342 1.085 0.525 1.308 172.6 -46.9 -256.1 7.6
C13 1.577 -0.612 1.897 1.566 -0.604 1.911 81.0 -170.2 27.9 -0.9
C14 1.276 -0.772 3.301 1.229 -0.690 3.292 -84.2 229.3 -193.6 12.3
C15 0.534 0.282 3.698 0.495 0.378 3.714 -205.3 268.3 145.6 18.0
S16 0.197 1.417 2.409 0.211 1.490 2.440 -78.1 48.9 195.9 4.3
H17 0.446 -3.232 -1.541 0.425 -3.266 -1.537 -30.3 56.2 19.6 -0.6
H18 -0.202 -2.655 0.098 -0.225 -2.673 0.092 3.4 13.9 -44.7 0.0
H19 -0.182 -1.105 -2.544 -0.148 -1.132 -2.555 4.4 -22.1 97.6 -0.2
H20 -1.105 -0.421 0.309 -1.133 -0.474 0.282 -7.0 -32.5 -94.3 2.2
H21 -2.860 0.973 -0.778 -2.857 0.919 -0.774 40.1 -149.1 -97.8 3.9
H22 -2.266 0.427 -2.393 -2.291 0.461 -2.389 -10.6 48.0 -145.5 0.7
H23 -4.085 -2.289 -0.227 -4.069 -2.304 -0.192 119.6 141.0 -12.4 -0.3
H24 0.015 1.402 -1.810 0.019 1.381 -1.852 32.9 17.6 -127.7 2.6
H25 -0.702 1.837 -0.347 -0.685 1.911 -0.332 -15.5 15.2 22.7 0.6
H26 1.808 0.176 -0.610 1.770 0.125 -0.629 -19.6 -19.6 20.5 0.7
H27 1.598 3.031 0.155 1.622 3.076 0.222 5.6 45.0 22.2 1.8
H28 3.595 1.446 -1.502 3.588 1.432 -1.457 -48.4 90.0 98.3 1.8
H29 3.743 3.179 -1.029 3.692 3.229 -1.041 19.7 124.2 17.2 2.5
H30 2.169 -1.376 1.351 2.136 -1.348 1.376 -47.0 81.4 23.2 2.2
H31 1.503 -1.499 3.979 1.517 -1.505 3.936 89.6 -201.0 113.0 -1.2
H32 0.036 0.683 4.648 0.107 0.575 4.699 110.0 -138.9 -111.1 8.6

Sum of the work: 196.1 kJ/mol. Energy above the relaxed shape: 191.0 kJ/mol

COC(Cc1ccc(C#N)cc1)OC:

atom x y z x0 y0 z0 Fx Fy Fz work
C1 3.231 -1.178 -1.297 3.231 -1.178 -1.297 0.8 -1.6 1.0 0.0
O2 2.854 0.051 -0.697 2.854 0.051 -0.697 -0.7 1.0 0.5 0.0
C3 1.473 0.211 -0.508 1.473 0.211 -0.508 -1.3 3.6 1.0 0.0
C4 0.849 -0.871 0.368 0.849 -0.871 0.368 1.1 0.9 0.2 0.0
C5 -0.510 -0.464 0.863 -0.510 -0.464 0.863 4.9 -6.6 -14.1 0.0
C6 -1.636 -0.598 0.047 -1.636 -0.598 0.047 25.2 -97.0 -226.1 0.0
C7 -2.884 -0.187 0.490 -2.884 -0.187 0.490 -2.0 -5.4 -13.5 0.0
C8 -3.021 0.368 1.763 -3.021 0.368 1.763 5.1 0.6 3.8 0.0
C9 -4.310 0.793 2.225 -4.310 0.793 2.225 1.5 -0.3 -1.5 0.0
N10 -5.351 1.140 2.596 -5.351 1.140 2.596 -1.9 0.3 1.0 0.0
C11 -1.904 0.506 2.588 -1.904 0.506 2.588 -2.6 2.1 3.0 0.0
C12 -0.661 0.091 2.133 -0.661 0.091 2.133 -3.5 0.6 0.6 0.0
O13 0.767 0.213 -1.715 0.767 0.213 -1.715 0.3 -1.1 -0.8 0.0
C14 1.067 1.338 -2.524 1.067 1.338 -2.524 0.8 1.1 -0.6 0.0
H15 3.128 -2.011 -0.599 3.128 -2.011 -0.599 -0.4 -0.1 -0.2 0.0
H16 2.640 -1.381 -2.190 2.640 -1.381 -2.190 -0.1 0.8 -0.5 0.0
H17 4.277 -1.075 -1.569 4.277 -1.075 -1.569 0.1 -0.4 -0.7 0.0
H18 1.386 1.189 -0.023 1.386 1.189 -0.023 0.6 -1.8 -0.2 0.0
H19 0.779 -1.790 -0.213 0.779 -1.790 -0.213 -0.5 -0.1 0.2 0.0
H20 1.518 -1.046 1.211 1.518 -1.046 1.211 0.1 -0.1 0.3 0.0
H21 -1.514 -1.058 -1.041 -1.525 -1.016 -0.943 -27.6 105.3 248.4 14.5
H22 -3.753 -0.292 -0.143 -3.753 -0.292 -0.143 -0.9 -0.1 0.5 0.0
H23 -2.016 0.933 3.575 -2.016 0.933 3.575 0.3 -0.8 -1.8 0.0
H24 0.203 0.196 2.776 0.203 0.196 2.776 0.4 -0.3 -0.8 0.0
H25 0.841 2.265 -1.991 0.841 2.265 -1.991 0.0 0.1 -0.1 0.0
H26 2.117 1.344 -2.818 2.117 1.344 -2.818 0.0 -0.1 0.1 0.0
H27 0.440 1.268 -3.406 0.440 1.268 -3.406 0.1 -0.3 0.4 0.0

Sum of the work: 14.5 kJ/mol. Energy above the relaxed shape: 16.2 kJ/mol

C#CCCC(=O)/C=C\CC#N:

atom x y z x0 y0 z0 Fx Fy Fz work
C1 1.649 -4.687 -0.048 1.653 -4.626 -0.085 27.5 857.1 241.0 21.7
C2 1.541 -3.551 0.298 1.583 -3.443 0.130 40.5 29.6 -39.0 5.7
C3 1.530 -2.152 0.423 1.465 -2.007 0.371 -59.9 524.7 6.5 39.8
C4 0.115 -1.453 -0.153 0.164 -1.452 -0.192 565.1 -61.3 -350.4 20.6
C5 0.070 0.058 0.056 0.023 0.033 0.034 160.2 142.2 24.6 -5.8
O6 0.951 0.835 0.603 0.880 0.681 0.606 -252.0 -359.5 -150.4 36.4
C7 -1.130 0.652 -0.565 -1.220 0.653 -0.481 -227.9 70.9 56.1 12.6
C8 -1.348 2.043 -0.339 -1.507 1.957 -0.379 -1151.1 -1296.3 -962.5 166.5
C9 -0.550 2.607 0.393 -0.622 2.993 0.264 823.4 1150.9 -2063.7 325.6
C10 -1.085 4.227 0.259 -1.214 4.329 0.185 -646.4 827.7 -10.4 84.3
N11 -1.824 5.337 0.188 -1.699 5.376 0.112 598.5 -859.6 48.9 18.8
H12 1.591 -5.553 -0.274 1.728 -5.669 -0.269 -44.0 -1007.6 -255.9 54.8
H13 1.445 -1.749 1.472 1.516 -1.807 1.441 88.2 -77.8 -71.6 6.5
H14 2.468 -1.523 -0.149 2.310 -1.486 -0.077 -249.3 -197.4 162.6 21.9
H15 0.345 -1.702 -1.404 0.092 -1.645 -1.266 -132.0 105.6 319.4 41.7
H16 -0.736 -1.970 0.139 -0.699 -1.951 0.257 -150.3 -76.8 55.1 -0.3
H17 -2.048 -0.065 -0.924 -1.933 0.000 -0.966 258.2 189.0 52.8 19.9
H18 -2.427 2.208 -0.731 -2.444 2.311 -0.788 202.9 93.4 90.4 0.5
H19 -0.550 2.704 1.164 -0.437 2.745 1.309 126.7 132.7 2708.1 206.2
H20 0.310 3.071 -0.220 0.360 3.007 -0.207 21.6 -187.6 138.7 7.4

Sum of the work: 1085.1 kJ/mol. Energy above the relaxed shape: 1112.6 kJ/mol

CC(=O)O[C@H](CC#N)C1CC1:

atom x y z x0 y0 z0 Fx Fy Fz work
C1 -2.387 -2.008 -1.314 -2.369 -1.992 -1.278 -215.5 134.0 159.7 2.0
C2 -1.837 -1.053 -0.285 -1.863 -1.010 -0.268 -382.2 250.5 530.7 14.9
O3 -2.507 -0.598 0.803 -2.478 -0.595 0.682 310.9 -240.4 -525.1 35.9
O4 -0.639 -0.623 -0.550 -0.602 -0.631 -0.555 99.3 -48.0 -116.9 2.3
C5 0.060 0.322 0.298 -0.012 0.328 0.339 -255.7 -150.3 232.8 13.5
C6 -0.529 1.652 0.028 -0.565 1.721 0.039 -91.1 288.3 -79.8 11.1
C7 -0.205 2.140 -1.324 -0.255 2.148 -1.326 37.9 73.2 -310.1 -0.3
N8 0.009 2.515 -2.430 0.005 2.471 -2.405 -45.8 -95.0 288.3 5.8
C9 1.491 0.192 0.090 1.470 0.238 0.173 -13.0 -103.0 631.8 24.0
C10 2.304 -0.786 0.967 2.220 -0.796 0.955 -512.8 57.7 196.7 20.1
C11 2.295 0.663 1.354 2.330 0.655 1.333 329.8 -53.4 -399.3 10.2
H12 -3.443 -2.254 -1.054 -3.381 -2.284 -1.022 84.9 27.8 -1.8 2.2
H13 -1.839 -2.886 -1.270 -1.719 -2.863 -1.300 117.4 -157.9 -32.6 5.7
H14 -2.406 -1.541 -2.272 -2.345 -1.537 -2.266 38.0 17.2 -72.6 1.0
H15 -0.300 0.043 1.360 -0.298 0.071 1.361 95.2 36.3 -135.3 0.5
H16 -0.161 2.485 0.656 -0.125 2.434 0.736 17.3 -77.9 26.0 3.3
H17 -1.642 1.758 0.114 -1.643 1.728 0.181 88.4 -78.8 10.2 1.5
H18 1.892 0.418 -0.767 1.830 0.471 -0.819 182.0 132.1 -443.5 9.4
H19 3.066 -1.266 0.514 3.070 -1.263 0.483 241.1 -119.6 -104.2 1.9
H20 1.587 -1.434 1.606 1.646 -1.441 1.604 152.5 88.1 -107.7 4.3
H21 1.843 0.944 2.228 1.832 0.973 2.238 -110.6 70.6 168.7 2.5
H22 3.271 1.183 1.048 3.250 1.172 1.115 -167.8 -51.6 84.0 4.9

Sum of the work: 176.6 kJ/mol. Energy above the relaxed shape: 185.1 kJ/mol